Computed bond strengths (gas phase, 298.15 K, machine-learned potential, ±2 kJ/mol)

CCC(CN)CCO

{"bond": "C-C", "radicals_formed": "[CH3] + [CH2]C(CN)CCO", "bond_dissociation_enthalpy_kj_per_mol": 371}
{"bond": "C-C", "radicals_formed": "[CH2]C + NC[CH]CCO", "bond_dissociation_enthalpy_kj_per_mol": 358}
{"bond": "C-C", "radicals_formed": "CC[CH]CCO + [CH2]N", "bond_dissociation_enthalpy_kj_per_mol": 346}
{"bond": "C-N", "radicals_formed": "[CH2]C(CC)CCO + [NH2]", "bond_dissociation_enthalpy_kj_per_mol": 369}
{"bond": "C-C", "radicals_formed": "CC[CH]CN + [CH2]CO", "bond_dissociation_enthalpy_kj_per_mol": 378}
{"bond": "C-C", "radicals_formed": "[CH2]C(CC)CN + [CH2]O", "bond_dissociation_enthalpy_kj_per_mol": 370}
{"bond": "C-O", "radicals_formed": "[CH2]CC(CC)CN + [OH]", "bond_dissociation_enthalpy_kj_per_mol": 406}
{"bond": "C-H", "radicals_formed": "[CH2]CC(CN)CCO + [H]", "bond_dissociation_enthalpy_kj_per_mol": 422}
{"bond": "C-H", "radicals_formed": "C[CH]C(CN)CCO + [H]", "bond_dissociation_enthalpy_kj_per_mol": 410}
{"bond": "C-H", "radicals_formed": "CC[C](CN)CCO + [H]", "bond_dissociation_enthalpy_kj_per_mol": 400}
{"bond": "C-H", "radicals_formed": "CCC([CH]N)CCO + [H]", "bond_dissociation_enthalpy_kj_per_mol": 386}
{"bond": "N-H", "radicals_formed": "CCC(C[NH])CCO + [H]", "bond_dissociation_enthalpy_kj_per_mol": 423}
{"bond": "C-H", "radicals_formed": "CCC([CH]CO)CN + [H]", "bond_dissociation_enthalpy_kj_per_mol": 412}
{"bond": "C-H", "radicals_formed": "CCC(CN)C[CH]O + [H]", "bond_dissociation_enthalpy_kj_per_mol": 387}
{"bond": "O-H", "radicals_formed": "CCC(CN)CC[O] + [H]", "bond_dissociation_enthalpy_kj_per_mol": 450}

CCC(CSC)S(C)(=O)=O

{"bond": "C-C", "radicals_formed": "[CH3] + [CH2]C(CSC)S(C)(=O)=O", "bond_dissociation_enthalpy_kj_per_mol": 371}
{"bond": "C-C", "radicals_formed": "[CH2]C + CSC[CH]S(C)(=O)=O", "bond_dissociation_enthalpy_kj_per_mol": 365}
{"bond": "C-C", "radicals_formed": "CC[CH]S(C)(=O)=O + [CH2]SC", "bond_dissociation_enthalpy_kj_per_mol": 340}
{"bond": "C-S", "radicals_formed": "[CH2]C(CC)S(C)(=O)=O + C[S]", "bond_dissociation_enthalpy_kj_per_mol": 297}
{"bond": "C-S", "radicals_formed": "CCC(C[S])S(C)(=O)=O + [CH3]", "bond_dissociation_enthalpy_kj_per_mol": 308}
{"bond": "C-S", "radicals_formed": "CC[CH]CSC + C[S](=O)=O", "bond_dissociation_enthalpy_kj_per_mol": 289}
{"bond": "C-S", "radicals_formed": "CCC(CSC)[S](=O)=O + [CH3]", "bond_dissociation_enthalpy_kj_per_mol": 291}
{"bond": "C-H", "radicals_formed": "[CH2]CC(CSC)S(C)(=O)=O + [H]", "bond_dissociation_enthalpy_kj_per_mol": 422}
{"bond": "C-H", "radicals_formed": "C[CH]C(CSC)S(C)(=O)=O + [H]", "bond_dissociation_enthalpy_kj_per_mol": 405}
{"bond": "C-H", "radicals_formed": "CC[C](CSC)S(C)(=O)=O + [H]", "bond_dissociation_enthalpy_kj_per_mol": 394}
{"bond": "C-H", "radicals_formed": "CCC([CH]SC)S(C)(=O)=O + [H]", "bond_dissociation_enthalpy_kj_per_mol": 374}
{"bond": "C-H", "radicals_formed": "[CH2]SCC(CC)S(C)(=O)=O + [H]", "bond_dissociation_enthalpy_kj_per_mol": 394}
{"bond": "C-H", "radicals_formed": "[CH2]S(=O)(=O)C(CC)CSC + [H]", "bond_dissociation_enthalpy_kj_per_mol": 434}

CCC(O)CCF

{"bond": "C-C", "radicals_formed": "[CH3] + [CH2]C(O)CCF", "bond_dissociation_enthalpy_kj_per_mol": 377}
{"bond": "C-C", "radicals_formed": "[CH2]C + O[CH]CCF", "bond_dissociation_enthalpy_kj_per_mol": 357}
{"bond": "C-O", "radicals_formed": "CC[CH]CCF + [OH]", "bond_dissociation_enthalpy_kj_per_mol": 403}
{"bond": "C-C", "radicals_formed": "CC[CH]O + [CH2]CF", "bond_dissociation_enthalpy_kj_per_mol": 369}
{"bond": "C-C", "radicals_formed": "[CH2]C(O)CC + [CH2]F", "bond_dissociation_enthalpy_kj_per_mol": 389}
{"bond": "C-F", "radicals_formed": "[CH2]CC(O)CC + [F]", "bond_dissociation_enthalpy_kj_per_mol": 473}
{"bond": "C-H", "radicals_formed": "[CH2]CC(O)CCF + [H]", "bond_dissociation_enthalpy_kj_per_mol": 422}
{"bond": "C-H", "radicals_formed": "C[CH]C(O)CCF + [H]", "bond_dissociation_enthalpy_kj_per_mol": 415}
{"bond": "C-H", "radicals_formed": "CC[C](O)CCF + [H]", "bond_dissociation_enthalpy_kj_per_mol": 392}
{"bond": "O-H", "radicals_formed": "CCC([O])CCF + [H]", "bond_dissociation_enthalpy_kj_per_mol": 443}
{"bond": "C-H", "radicals_formed": "CCC(O)[CH]CF + [H]", "bond_dissociation_enthalpy_kj_per_mol": 425}
{"bond": "C-H", "radicals_formed": "CCC(O)C[CH]F + [H]", "bond_dissociation_enthalpy_kj_per_mol": 418}

CCCC(C#N)CCC(C)=O

{"bond": "C-C", "radicals_formed": "[CH3] + [CH2]CC(C#N)CCC(C)=O", "bond_dissociation_enthalpy_kj_per_mol": 377}
{"bond": "C-C", "radicals_formed": "[CH2]C + [CH2]C(C#N)CCC(C)=O", "bond_dissociation_enthalpy_kj_per_mol": 379}
{"bond": "C-C", "radicals_formed": "[CH2]CC + CC(=O)CC[CH]C#N", "bond_dissociation_enthalpy_kj_per_mol": 347}
{"bond": "C-C", "radicals_formed": "CCC[CH]CCC(C)=O + [C]#N", "bond_dissociation_enthalpy_kj_per_mol": 510}
{"bond": "C-C", "radicals_formed": "CCC[CH]C#N + [CH2]CC(C)=O", "bond_dissociation_enthalpy_kj_per_mol": 350}
{"bond": "C-C", "radicals_formed": "[CH2]C(C#N)CCC + [CH2]C(C)=O", "bond_dissociation_enthalpy_kj_per_mol": 364}
{"bond": "C-C", "radicals_formed": "[CH2]CC(C#N)CCC + C[C]=O", "bond_dissociation_enthalpy_kj_per_mol": 357}
{"bond": "C-C", "radicals_formed": "CCCC(C#N)CC[C]=O + [CH3]", "bond_dissociation_enthalpy_kj_per_mol": 359}
{"bond": "C-H", "radicals_formed": "[CH2]CCC(C#N)CCC(C)=O + [H]", "bond_dissociation_enthalpy_kj_per_mol": 425}
{"bond": "C-H", "radicals_formed": "C[CH]CC(C#N)CCC(C)=O + [H]", "bond_dissociation_enthalpy_kj_per_mol": 415}
{"bond": "C-H", "radicals_formed": "CC[CH]C(C#N)CCC(C)=O + [H]", "bond_dissociation_enthalpy_kj_per_mol": 421}
{"bond": "C-H", "radicals_formed": "CCC[C](C#N)CCC(C)=O + [H]", "bond_dissociation_enthalpy_kj_per_mol": 380}
{"bond": "C-H", "radicals_formed": "CCCC(C#N)[CH]CC(C)=O + [H]", "bond_dissociation_enthalpy_kj_per_mol": 422}
{"bond": "C-H", "radicals_formed": "CCCC(C#N)C[CH]C(C)=O + [H]", "bond_dissociation_enthalpy_kj_per_mol": 389}
{"bond": "C-H", "radicals_formed": "[CH2]C(=O)CCC(C#N)CCC + [H]", "bond_dissociation_enthalpy_kj_per_mol": 406}

CCCC(C=O)CCCO

{"bond": "C-C", "radicals_formed": "[CH3] + [CH2]CC(C=O)CCCO", "bond_dissociation_enthalpy_kj_per_mol": 374}
{"bond": "C-C", "radicals_formed": "[CH2]C + [CH2]C(C=O)CCCO", "bond_dissociation_enthalpy_kj_per_mol": 365}
{"bond": "C-C", "radicals_formed": "[CH2]CC + O=C[CH]CCCO", "bond_dissociation_enthalpy_kj_per_mol": 316}
{"bond": "C-C", "radicals_formed": "CCC[CH]CCCO + [CH]=O", "bond_dissociation_enthalpy_kj_per_mol": 343}
{"bond": "C-C", "radicals_formed": "CCC[CH]C=O + [CH2]CCO", "bond_dissociation_enthalpy_kj_per_mol": 330}
{"bond": "C-C", "radicals_formed": "[CH2]C(C=O)CCC + [CH2]CO", "bond_dissociation_enthalpy_kj_per_mol": 372}
{"bond": "C-C", "radicals_formed": "[CH2]CC(C=O)CCC + [CH2]O", "bond_dissociation_enthalpy_kj_per_mol": 360}
{"bond": "C-O", "radicals_formed": "[CH2]CCC(C=O)CCC + [OH]", "bond_dissociation_enthalpy_kj_per_mol": 395}
{"bond": "C-H", "radicals_formed": "[CH2]CCC(C=O)CCCO + [H]", "bond_dissociation_enthalpy_kj_per_mol": 425}
{"bond": "C-H", "radicals_formed": "C[CH]CC(C=O)CCCO + [H]", "bond_dissociation_enthalpy_kj_per_mol": 407}
{"bond": "C-H", "radicals_formed": "CC[CH]C(C=O)CCCO + [H]", "bond_dissociation_enthalpy_kj_per_mol": 411}
{"bond": "C-H", "radicals_formed": "CCC[C](C=O)CCCO + [H]", "bond_dissociation_enthalpy_kj_per_mol": 364}
{"bond": "C-H", "radicals_formed": "CCCC([C]=O)CCCO + [H]", "bond_dissociation_enthalpy_kj_per_mol": 373}
{"bond": "C-H", "radicals_formed": "CCCC([CH]CCO)C=O + [H]", "bond_dissociation_enthalpy_kj_per_mol": 406}
{"bond": "C-H", "radicals_formed": "CCCC(C=O)C[CH]CO + [H]", "bond_dissociation_enthalpy_kj_per_mol": 413}
{"bond": "C-H", "radicals_formed": "CCCC(C=O)CC[CH]O + [H]", "bond_dissociation_enthalpy_kj_per_mol": 395}
{"bond": "O-H", "radicals_formed": "CCCC(C=O)CCC[O] + [H]", "bond_dissociation_enthalpy_kj_per_mol": 440}

CCCC(CC(C)C)C(=O)OC

{"bond": "C-C", "radicals_formed": "[CH3] + [CH2]CC(CC(C)C)C(=O)OC", "bond_dissociation_enthalpy_kj_per_mol": 374}
{"bond": "C-C", "radicals_formed": "[CH2]C + [CH2]C(CC(C)C)C(=O)OC", "bond_dissociation_enthalpy_kj_per_mol": 374}
{"bond": "C-C", "radicals_formed": "[CH2]CC + COC(=O)[CH]CC(C)C", "bond_dissociation_enthalpy_kj_per_mol": 347}
{"bond": "C-C", "radicals_formed": "CCC[CH]C(=O)OC + [CH2]C(C)C", "bond_dissociation_enthalpy_kj_per_mol": 346}
{"bond": "C-C", "radicals_formed": "[CH2]C(CCC)C(=O)OC + C[CH]C", "bond_dissociation_enthalpy_kj_per_mol": 369}
{"bond": "C-C", "radicals_formed": "C[CH]CC(CCC)C(=O)OC + [CH3]", "bond_dissociation_enthalpy_kj_per_mol": 368}
{"bond": "C-C", "radicals_formed": "CCC[CH]CC(C)C + CO[C]=O", "bond_dissociation_enthalpy_kj_per_mol": 388}
{"bond": "C-O", "radicals_formed": "CCCC([C]=O)CC(C)C + C[O]", "bond_dissociation_enthalpy_kj_per_mol": 418}
{"bond": "C-O", "radicals_formed": "CCCC(CC(C)C)C([O])=O + [CH3]", "bond_dissociation_enthalpy_kj_per_mol": 364}
{"bond": "C-H", "radicals_formed": "[CH2]CCC(CC(C)C)C(=O)OC + [H]", "bond_dissociation_enthalpy_kj_per_mol": 423}
{"bond": "C-H", "radicals_formed": "C[CH]CC(CC(C)C)C(=O)OC + [H]", "bond_dissociation_enthalpy_kj_per_mol": 411}
{"bond": "C-H", "radicals_formed": "CC[CH]C(CC(C)C)C(=O)OC + [H]", "bond_dissociation_enthalpy_kj_per_mol": 417}
{"bond": "C-H", "radicals_formed": "CCC[C](CC(C)C)C(=O)OC + [H]", "bond_dissociation_enthalpy_kj_per_mol": 378}
{"bond": "C-H", "radicals_formed": "CCCC([CH]C(C)C)C(=O)OC + [H]", "bond_dissociation_enthalpy_kj_per_mol": 418}
{"bond": "C-H", "radicals_formed": "CCCC(C[C](C)C)C(=O)OC + [H]", "bond_dissociation_enthalpy_kj_per_mol": 406}
{"bond": "C-H", "radicals_formed": "[CH2]C(C)CC(CCC)C(=O)OC + [H]", "bond_dissociation_enthalpy_kj_per_mol": 426}
{"bond": "C-H", "radicals_formed": "[CH2]OC(=O)C(CCC)CC(C)C + [H]", "bond_dissociation_enthalpy_kj_per_mol": 415}

CCCC(CC(N)=O)C(F)(F)F

{"bond": "C-C", "radicals_formed": "[CH3] + [CH2]CC(CC(N)=O)C(F)(F)F", "bond_dissociation_enthalpy_kj_per_mol": 375}
{"bond": "C-C", "radicals_formed": "[CH2]C + [CH2]C(CC(N)=O)C(F)(F)F", "bond_dissociation_enthalpy_kj_per_mol": 372}
{"bond": "C-C", "radicals_formed": "[CH2]CC + NC(=O)C[CH]C(F)(F)F", "bond_dissociation_enthalpy_kj_per_mol": 380}
{"bond": "C-C", "radicals_formed": "CCC[CH]C(F)(F)F + [CH2]C(N)=O", "bond_dissociation_enthalpy_kj_per_mol": 364}
{"bond": "C-C", "radicals_formed": "[CH2]C(CCC)C(F)(F)F + N[C]=O", "bond_dissociation_enthalpy_kj_per_mol": 367}
{"bond": "C-N", "radicals_formed": "CCCC(C[C]=O)C(F)(F)F + [NH2]", "bond_dissociation_enthalpy_kj_per_mol": 417}
{"bond": "C-C", "radicals_formed": "CCC[CH]CC(N)=O + F[C](F)F", "bond_dissociation_enthalpy_kj_per_mol": 418}
{"bond": "C-F", "radicals_formed": "CCCC(CC(N)=O)[C](F)F + [F]", "bond_dissociation_enthalpy_kj_per_mol": 535}
{"bond": "C-H", "radicals_formed": "[CH2]CCC(CC(N)=O)C(F)(F)F + [H]", "bond_dissociation_enthalpy_kj_per_mol": 425}
{"bond": "C-H", "radicals_formed": "C[CH]CC(CC(N)=O)C(F)(F)F + [H]", "bond_dissociation_enthalpy_kj_per_mol": 410}
{"bond": "C-H", "radicals_formed": "CC[CH]C(CC(N)=O)C(F)(F)F + [H]", "bond_dissociation_enthalpy_kj_per_mol": 416}
{"bond": "C-H", "radicals_formed": "CCC[C](CC(N)=O)C(F)(F)F + [H]", "bond_dissociation_enthalpy_kj_per_mol": 413}
{"bond": "C-H", "radicals_formed": "CCCC([CH]C(N)=O)C(F)(F)F + [H]", "bond_dissociation_enthalpy_kj_per_mol": 397}
{"bond": "N-H", "radicals_formed": "CCCC(CC([NH])=O)C(F)(F)F + [H]", "bond_dissociation_enthalpy_kj_per_mol": 472}

CCCC(CCC(N)=O)C1CC1

{"bond": "C-C", "radicals_formed": "[CH3] + [CH2]CC(CCC(N)=O)C1CC1", "bond_dissociation_enthalpy_kj_per_mol": 371}
{"bond": "C-C", "radicals_formed": "[CH2]C + [CH2]C(CCC(N)=O)C1CC1", "bond_dissociation_enthalpy_kj_per_mol": 369}
{"bond": "C-C", "radicals_formed": "[CH2]CC + NC(=O)CC[CH]C1CC1", "bond_dissociation_enthalpy_kj_per_mol": 360}
{"bond": "C-C", "radicals_formed": "CCC[CH]C1CC1 + [CH2]CC(N)=O", "bond_dissociation_enthalpy_kj_per_mol": 363}
{"bond": "C-C", "radicals_formed": "[CH2]C(CCC)C1CC1 + [CH2]C(N)=O", "bond_dissociation_enthalpy_kj_per_mol": 363}
{"bond": "C-C", "radicals_formed": "[CH2]CC(CCC)C1CC1 + N[C]=O", "bond_dissociation_enthalpy_kj_per_mol": 369}
{"bond": "C-N", "radicals_formed": "CCCC(CC[C]=O)C1CC1 + [NH2]", "bond_dissociation_enthalpy_kj_per_mol": 413}
{"bond": "C-C", "radicals_formed": "CCC[CH]CCC(N)=O + [CH]1CC1", "bond_dissociation_enthalpy_kj_per_mol": 409}
{"bond": "C-H", "radicals_formed": "[CH2]CCC(CCC(N)=O)C1CC1 + [H]", "bond_dissociation_enthalpy_kj_per_mol": 424}
{"bond": "C-H", "radicals_formed": "C[CH]CC(CCC(N)=O)C1CC1 + [H]", "bond_dissociation_enthalpy_kj_per_mol": 409}
{"bond": "C-H", "radicals_formed": "CC[CH]C(CCC(N)=O)C1CC1 + [H]", "bond_dissociation_enthalpy_kj_per_mol": 413}
{"bond": "C-H", "radicals_formed": "CCC[C](CCC(N)=O)C1CC1 + [H]", "bond_dissociation_enthalpy_kj_per_mol": 406}
{"bond": "C-H", "radicals_formed": "CCCC([CH]CC(N)=O)C1CC1 + [H]", "bond_dissociation_enthalpy_kj_per_mol": 416}
{"bond": "C-H", "radicals_formed": "CCCC(C[CH]C(N)=O)C1CC1 + [H]", "bond_dissociation_enthalpy_kj_per_mol": 395}
{"bond": "N-H", "radicals_formed": "CCCC(CCC([NH])=O)C1CC1 + [H]", "bond_dissociation_enthalpy_kj_per_mol": 470}
{"bond": "C-H", "radicals_formed": "CCCC(CCC(N)=O)[C]1CC1 + [H]", "bond_dissociation_enthalpy_kj_per_mol": 444}
{"bond": "C-H", "radicals_formed": "CCCC(CCC(N)=O)C1[CH]C1 + [H]", "bond_dissociation_enthalpy_kj_per_mol": 453}